## Bonds broken and formed, computed (gas phase, 298.15 K, bond dissociation enthalpies in kJ/mol, ±2 kJ/mol)

C#CN1CCOC(C=C)C1 + S (hydrogen sulfide) → C=CC1CN(S)CCO1 + C#C (acetylene); broken N-C in C#CN1CCOC(C=C)C1 477.4, S-H in S (hydrogen sulfide) 380.5; formed N-S in C=CC1CN(S)CCO1 260.5, C-H in C#C (acetylene) 557.2; ΔH 857.9 - 817.7 = 40.2 kJ/mol

CC(=O)NCCC(C)C(C)=O + F (hydrogen fluoride) → CC(=O)NCCC(C)F + CC=O (acetaldehyde); broken C-C in CC(=O)NCCC(C)C(C)=O 352.8, F-H in F (hydrogen fluoride) 570.3; formed C-F in CC(=O)NCCC(C)F 485.6, C-H in CC=O (acetaldehyde) 372.9; ΔH 923.1 - 858.5 = 64.6 kJ/mol